# Calculated proton affinities of CC(=O)CN[N+](=O)[O-] (gas phase, 298.15 K, ±0.5 kcal/mol)

ion formed	atom	proton affinity (kcal/mol)
CC(=[OH+])CN[N+](=O)[O-]	O	192.8
CC(=O)C[NH2+][N+](=O)[O-]	N	189.5